Calculated positions (Å), a relaxed molecule. Atoms in no particular order

{"atoms": ["H", "H", "C", "H", "H", "H", "C", "C", "H", "O", "C", "O", "H", "H", "C", "C", "Br", "H", "C", "H", "H"],
 "positions": [[0.306, 1.851, -0.983], [0.734, -1.976, -0.904], [0.664, 0.991, 2.712], [-1.391, 1.273, -4.816], [-1.8, 0.722, -0.338], [1.017, 0.33, -1.481], [0.076, 0.878, -1.413], [0.833, -2.121, 0.171], [0.608, 1.991, 3.126], [0.871, -0.877, 0.857], [-0.483, 1.047, -2.751], [-0.047, 1.051, 1.474], [-1.205, -0.811, -0.947], [0.182, 0.279, 3.38], [-0.273, -0.128, 0.856], [-0.972, 1.162, -3.847], [-1.713, -1.163, 1.932], [0.012, -2.733, 0.541], [-0.901, 0.132, -0.497], [1.7, 0.706, 2.547], [1.781, -2.603, 0.383]]}

Bonds of each atom but hydrogen, with their lengths:
C3: H9 1.084, O12 1.429, H14 1.089, H20 1.087
C7: H1 1.088, H6 1.091, C11 1.460, C19 1.533
C8: H2 1.089, O10 1.421, H18 1.089, H21 1.084
O10: C8 1.421, C15 1.367
C11: C7 1.460, C16 1.206
O12: C3 1.429, C15 1.350
C15: O10 1.367, O12 1.350, Br17 2.074, C19 1.514
C16: H4 1.062, C11 1.206
Br17: C15 2.074
C19: H5 1.087, C7 1.533, H13 1.088, C15 1.514

Triple bond: C11#C16

SMILES: C#CCCC(Br)(OC)OC

Atoms in the order of the SMILES: C16, C11, C7, C19, C15, Br17, O12, C3, O10, C8